## Calculated isomers (gas phase, 298.15 K, ±1.2 kJ/mol)

### C12H21N3O2

isomer: enthalpy above the lowest of these (kJ/mol)
- O=C(N[C@H]1CO1)N[C@]12CCC[C@H]1CCNCC2: 7
- O=C(N[C@H]1CO1)N[C@]12CCC[C@@H]1CCNCC2: 2
- O=C(N[C@H]1CO1)N[C@@]12CCC[C@@H]1CCNCC2: 1
- O=C(N[C@H]1CO1)N[C@@]12CCC[C@H]1CCNCC2: 0

### C17H28N2O

- CC(C)(C)[C@H]1CCC[C@H]1[C@H](O)c1c[nH]c2c1CNCC2: 26
- CC(C)(C)[C@H]1CCC[C@H]1[C@@H](O)c1c[nH]c2c1CNCC2: 20
- CC(C)(C)[C@H]1CCC[C@@H]1[C@@H](O)c1c[nH]c2c1CNCC2: 1
- CC(C)(C)[C@H]1CCC[C@@H]1[C@H](O)c1c[nH]c2c1CNCC2: 0